## Tautomers, computed (isolated molecules, 298.15 K, ±0.03 eV)

tautomer A,tautomer B,ΔH (A to B) (eV),ΔG (A to B) (eV),B at equilibrium (%)
O=S(=O)(c1nnno1)c1ncccc1C(O)c1nnc(S)[nH]1,O=S(=O)(c1nnno1)c1ncccc1C(O)c1nc(S)n[nH]1,-0.203,-0.193,>99
O=S(=O)(c1nnno1)c1ncccc1C(O)c1nnc(S)[nH]1,O=S(=O)(c1nnno1)c1ncccc1C(O)c1n[nH]c(S)n1,-0.086,-0.085,96
O=S(=O)(c1nnno1)c1ncccc1C(O)c1nnc(S)[nH]1,O=S(=O)(c1nnno1)c1ncccc1C(O)c1n[nH]c(=S)[nH]1,-0.248,-0.231,>99
O=S(=O)(c1nnno1)c1ncccc1C(O)c1nnc(S)[nH]1,O=S(=O)(c1nnno1)c1ncccc1C(O)c1nc(=S)[nH][nH]1,0.442,0.472,<1
C=Cc1cccc2cc(NC(C)=O)[nH]c12,CC=c1cccc2c1=NC(NC(C)=O)=C2,0.918,0.888,<1
C=Cc1cccc2cc(NC(C)=O)[nH]c12,CC=c1cccc2c1=NC(N=C(C)O)=C2,1.207,1.234,<1
C=Cc1cccc2cc(NC(C)=O)[nH]c12,C=Cc1cccc2c1N=C(N=C(C)O)C2,0.358,0.376,<1
C=Cc1cccc2cc(NC(C)=O)[nH]c12,C=Cc1cccc2c1N=C(NC(=C)O)C2,0.980,1.006,<1